**Calculated dissociation curves of On1cccc1 and hydrogen bromide, Br, N···Br (isolated molecules, molecules kept rigid in the shapes that they have in contact, zero with the same shapes far apart, ±0.004 eV)**

| distance (Å) | interaction energy (eV) |
| --- | --- |
| 2.94 | -0.128 |
| 3.14 | -0.271 |
| 3.34 | -0.304 |
| 3.54 | -0.286 |
| 3.74 | -0.249 |
| 4.04 | -0.189 |
| 4.34 | -0.139 |
| 4.84 | -0.081 |
| 5.34 | -0.049 |
| 6.34 | -0.018 |
| 7.34 | -0.008 |
| 9.34 | -0.002 |